## Electron affinities of radicals (calculated, gas phase, 298.15 K, machine-learned potential, ±2 kJ/mol)

radical: anion | electron affinity (kJ/mol)
- COP([O])(=O)OCOc1ccccc1: COP(=O)([O-])OCOc1ccccc1 | 449